## Conformers (computed, isolated molecules, atoms numbered as in the SMILES, hydrogens last, ±0.004 eV)

### CSC[C@@H](C)C(C)C

conformer,shape,relative energy (eV)
1,C1-S2-C3-C4 -64°; S2-C3-C4-C5 179°; C3-C4-C6-C7 173°,0.000
2,C1-S2-C3-C4 71°; S2-C3-C4-C5 66°; C3-C4-C6-C7 168°,0.006
3,C1-S2-C3-C4 -173°; S2-C3-C4-C5 179°; C3-C4-C6-C7 176°,0.010
4,C1-S2-C3-C4 74°; S2-C3-C4-C5 71°; C3-C4-C6-C7 -54°,0.010
5,C1-S2-C3-C4 179°; S2-C3-C4-C5 -68°; C3-C4-C6-C7 51°,0.011

### CC(C)(CCOc1cccc2ccccc12)c1ccc(N)nn1

conformer,shape,relative energy (eV)
1,C1-C2-C4-C5 170°; C2-C4-C5-O6 55°; C4-C5-O6-C7 72°; C5-O6-C7-C8 8°; C1-C2-C17-C18 65°,0.000
2,C1-C2-C4-C5 -74°; C2-C4-C5-O6 -86°; C4-C5-O6-C7 163°; C5-O6-C7-C8 7°; C1-C2-C17-C18 -154°,0.007
3,C1-C2-C4-C5 -160°; C2-C4-C5-O6 -62°; C4-C5-O6-C7 174°; C5-O6-C7-C8 -1°; C1-C2-C17-C18 -130°,0.082
4,C1-C2-C4-C5 -174°; C2-C4-C5-O6 -173°; C4-C5-O6-C7 79°; C5-O6-C7-C8 4°; C1-C2-C17-C18 56°,0.170
5,C1-C2-C4-C5 -177°; C2-C4-C5-O6 178°; C4-C5-O6-C7 79°; C5-O6-C7-C8 5°; C1-C2-C17-C18 61°,0.170

### CC(=O)NC(=O)[C@@]12C[C@@H](B(O)O)[C@]1(OC(F)(F)F)N(C(=O)O)CN2

conformer,shape,relative energy (eV)
1,C1-C2-N4-C5 0°; C2-N4-C5-O6 -4°; N4-C5-C7-C8 136°; C8-C9-B10-O11 -149°; C9-B10-O11-H32 -177°; hydrogen bond N4-H···N24 2.12 Å; hydrogen bond O12-H···O6 1.83 Å,0.000
2,C1-C2-N4-C5 176°; C2-N4-C5-O6 -3°; N4-C5-C7-C8 112°; C8-C9-B10-O11 -42°; C9-B10-O11-H32 -178°; hydrogen bond O12-H···O14 2.10 Å,0.125
3,C1-C2-N4-C5 174°; C2-N4-C5-O6 -2°; N4-C5-C7-C8 108°; C8-C9-B10-O11 55°; C9-B10-O11-H32 6°; hydrogen bond O11-H···O6 1.80 Å,0.241
4,C1-C2-N4-C5 179°; C2-N4-C5-O6 179°; N4-C5-C7-C8 72°; C8-C9-B10-O11 -169°; C9-B10-O11-H32 -177°; hydrogen bond N24-H···O3 2.11 Å,0.362
5,C1-C2-N4-C5 179°; C2-N4-C5-O6 -179°; N4-C5-C7-C8 69°; C8-C9-B10-O11 -168°; C9-B10-O11-H32 -178°; hydrogen bond N24-H···O3 2.11 Å,0.384

### CC(=O)NC(=O)[C@@]12C[C@H](B(O)O)[C@]1(OC(F)(F)F)N(C(=O)O)CN2

conformer,shape,relative energy (eV)
1,C1-C2-N4-C5 -175°; C2-N4-C5-O6 -5°; N4-C5-C7-C8 144°; C8-C9-B10-O11 146°; C9-B10-O11-H32 5°; hydrogen bond N4-H···N24 2.11 Å,0.000
2,C1-C2-N4-C5 176°; C2-N4-C5-O6 0°; N4-C5-C7-C8 109°; C8-C9-B10-O11 147°; C9-B10-O11-H32 10°,0.006
3,C1-C2-N4-C5 -4°; C2-N4-C5-O6 -1°; N4-C5-C7-C8 -82°; C8-C9-B10-O11 144°; C9-B10-O11-H32 176°; hydrogen bond N4-H···O14 2.11 Å,0.069
4,C1-C2-N4-C5 9°; C2-N4-C5-O6 3°; N4-C5-C7-C8 -168°; C8-C9-B10-O11 -14°; C9-B10-O11-H32 1°,0.158
5,C1-C2-N4-C5 176°; C2-N4-C5-O6 -2°; N4-C5-C7-C8 110°; C8-C9-B10-O11 157°; C9-B10-O11-H32 11°,0.238